**Computed reaction enthalpies from bond strengths (gas phase, 298.15 K, bond dissociation enthalpies in kJ/mol, ±2 kJ/mol)**

CC(CC1CC1)S(C)(=O)=O + hydrogen peroxide, OO → hydroxymethylcyclopropane, OCC1CC1 + CC(O)S(C)(=O)=O
Broken: C-C in CC(CC1CC1)S(C)(=O)=O 364, O-O in hydrogen peroxide, OO 210
Formed: C-O in hydroxymethylcyclopropane, OCC1CC1 385, C-O in CC(O)S(C)(=O)=O 406
ΔH = 574 - 791 = -217 kJ/mol

CON1CCOC(NC(C)=O)C1 + chlorine, ClCl → CON1CC(NC(C)=O)OCC1Cl + hydrogen chloride, Cl
Broken: C-H in CON1CCOC(NC(C)=O)C1 402, Cl-Cl in chlorine, ClCl 242
Formed: C-Cl in CON1CC(NC(C)=O)OCC1Cl 344, H-Cl in hydrogen chloride, Cl 431
ΔH = 644 - 775 = -131 kJ/mol

NCOC(=O)C(N)Cl + hydrogen peroxide, OO → NCOC(=O)C(O)Cl + hydroxylamine, NO
Broken: C-N in NCOC(=O)C(N)Cl 351, O-O in hydrogen peroxide, OO 210
Formed: C-O in NCOC(=O)C(O)Cl 382, N-O in hydroxylamine, NO 266
ΔH = 561 - 648 = -87 kJ/mol